Calculated bonds broken and formed (isolated molecules, 298.15 K, bond dissociation enthalpies in kJ/mol, machine-learned potential, ±2 kJ/mol)

CC(=O)N1CCC(C(C)C)C1 + hydrogen sulfide (S) -> CC(C)C1CCN(S)C1 + acetaldehyde (CC=O)
Broken: N-C in CC(=O)N1CCC(C(C)C)C1 380.1, S-H in hydrogen sulfide (S) 380.5
Formed: N-S in CC(C)C1CCN(S)C1 250.4, C-H in acetaldehyde (CC=O) 372.9
ΔH = 760.6 - 623.3 = 137.3 kJ/mol